# Enthalpies of homolysis (calculated, gas phase, 298.15 K, some bonds left out, ±0.02 eV)

## Nc1ccc(-c2ccccn2)cc1 (2-(4-aminophenyl)pyridine)

{"bond": "C-N", "radicals_formed": "[NH2] (amino radical) + [c]1ccc(-c2ccccn2)cc1", "enthalpy_of_homolysis_ev": 4.541}
{"bond": "C-C", "radicals_formed": "Nc1cc[c]cc1 + [c]1ccccn1", "enthalpy_of_homolysis_ev": 5.012}
{"bond": "N-H", "radicals_formed": "[NH]c1ccc(-c2ccccn2)cc1 + [H] (hydrogen atom)", "enthalpy_of_homolysis_ev": 3.905}
{"bond": "C-H", "radicals_formed": "Nc1[c]cc(-c2ccccn2)cc1 + [H] (hydrogen atom)", "enthalpy_of_homolysis_ev": 4.904}
{"bond": "C-H", "radicals_formed": "Nc1c[c]c(-c2ccccn2)cc1 + [H] (hydrogen atom)", "enthalpy_of_homolysis_ev": 4.821}
{"bond": "C-H", "radicals_formed": "Nc1ccc(-c2[c]cccn2)cc1 + [H] (hydrogen atom)", "enthalpy_of_homolysis_ev": 4.830}
{"bond": "C-H", "radicals_formed": "Nc1ccc(-c2c[c]ccn2)cc1 + [H] (hydrogen atom)", "enthalpy_of_homolysis_ev": 4.849}
{"bond": "C-H", "radicals_formed": "Nc1ccc(-c2cc[c]cn2)cc1 + [H] (hydrogen atom)", "enthalpy_of_homolysis_ev": 4.929}
{"bond": "C-H", "radicals_formed": "Nc1ccc(-c2ccc[c]n2)cc1 + [H] (hydrogen atom)", "enthalpy_of_homolysis_ev": 4.623}

## NC(=O)c1cc([N+](=O)[O-])no1

{"bond": "C-N", "radicals_formed": "[NH2] (amino radical) + O=[C]c1cc([N+](=O)[O-])no1", "enthalpy_of_homolysis_ev": 4.509}
{"bond": "C-C", "radicals_formed": "N[C]=O + O=[N+]([O-])c1c[c]on1", "enthalpy_of_homolysis_ev": 4.649}
{"bond": "N-H", "radicals_formed": "[NH]C(=O)c1cc([N+](=O)[O-])no1 + [H] (hydrogen atom)", "enthalpy_of_homolysis_ev": 5.011}
{"bond": "C-H", "radicals_formed": "NC(=O)c1[c]c([N+](=O)[O-])no1 + [H] (hydrogen atom)", "enthalpy_of_homolysis_ev": 5.430}
{"bond": "C-N", "radicals_formed": "NC(=O)c1c[c]no1 + O=[N+][O-]", "enthalpy_of_homolysis_ev": 2.945}

## O=S(=O)(NCS)c1cccc(-c2ccccc2)c1

{"bond": "N-S", "radicals_formed": "O=[S](=O)c1cccc(-c2ccccc2)c1 + [NH]CS", "enthalpy_of_homolysis_ev": 3.155}
{"bond": "C-N", "radicals_formed": "[NH]S(=O)(=O)c1cccc(-c2ccccc2)c1 + [CH2]S", "enthalpy_of_homolysis_ev": 3.585}
{"bond": "C-S", "radicals_formed": "[CH2]NS(=O)(=O)c1cccc(-c2ccccc2)c1 + [SH] (sulfanyl radical)", "enthalpy_of_homolysis_ev": 3.011}
{"bond": "C-S", "radicals_formed": "O=[S](=O)NCS + [c]1cccc(-c2ccccc2)c1", "enthalpy_of_homolysis_ev": 3.721}
{"bond": "C-C", "radicals_formed": "O=S(=O)(NCS)c1c[c]ccc1 + [c]1ccccc1 (phenyl radical)", "enthalpy_of_homolysis_ev": 5.128}
{"bond": "N-H", "radicals_formed": "O=S(=O)([N]CS)c1cccc(-c2ccccc2)c1 + [H] (hydrogen atom)", "enthalpy_of_homolysis_ev": 4.545}
{"bond": "C-H", "radicals_formed": "O=S(=O)(N[CH]S)c1cccc(-c2ccccc2)c1 + [H] (hydrogen atom)", "enthalpy_of_homolysis_ev": 3.986}
{"bond": "S-H", "radicals_formed": "O=S(=O)(NC[S])c1cccc(-c2ccccc2)c1 + [H] (hydrogen atom)", "enthalpy_of_homolysis_ev": 3.806}
{"bond": "C-H", "radicals_formed": "O=S(=O)(NCS)c1[c]ccc(-c2ccccc2)c1 + [H] (hydrogen atom)", "enthalpy_of_homolysis_ev": 4.975}
{"bond": "C-H", "radicals_formed": "O=S(=O)(NCS)c1c[c]cc(-c2ccccc2)c1 + [H] (hydrogen atom)", "enthalpy_of_homolysis_ev": 4.906}
{"bond": "C-H", "radicals_formed": "O=S(=O)(NCS)c1cc[c]c(-c2ccccc2)c1 + [H] (hydrogen atom)", "enthalpy_of_homolysis_ev": 4.898}
{"bond": "C-H", "radicals_formed": "O=S(=O)(NCS)c1cccc(-c2[c]cccc2)c1 + [H] (hydrogen atom)", "enthalpy_of_homolysis_ev": 4.878}
{"bond": "C-H", "radicals_formed": "O=S(=O)(NCS)c1cccc(-c2c[c]ccc2)c1 + [H] (hydrogen atom)", "enthalpy_of_homolysis_ev": 4.893}
{"bond": "C-H", "radicals_formed": "O=S(=O)(NCS)c1cccc(-c2cc[c]cc2)c1 + [H] (hydrogen atom)", "enthalpy_of_homolysis_ev": 4.907}
{"bond": "C-H", "radicals_formed": "O=S(=O)(NCS)c1[c]c(-c2ccccc2)ccc1 + [H] (hydrogen atom)", "enthalpy_of_homolysis_ev": 4.938}

## O=C1CCC(Cl)CC1c1ccccc1

{"bond": "C-Cl", "radicals_formed": "O=C1CC[CH]CC1c1ccccc1 + [Cl] (chlorine atom)", "enthalpy_of_homolysis_ev": 3.717}
{"bond": "C-C", "radicals_formed": "O=C1[CH]CC(Cl)CC1 + [c]1ccccc1 (phenyl radical)", "enthalpy_of_homolysis_ev": 4.062}
{"bond": "C-H", "radicals_formed": "O=C1[CH]CC(Cl)CC1c1ccccc1 + [H] (hydrogen atom)", "enthalpy_of_homolysis_ev": 4.023}
{"bond": "C-H", "radicals_formed": "O=C1C[CH]C(Cl)CC1c1ccccc1 + [H] (hydrogen atom)", "enthalpy_of_homolysis_ev": 4.244}
{"bond": "C-H", "radicals_formed": "O=C1CC[C](Cl)CC1c1ccccc1 + [H] (hydrogen atom)", "enthalpy_of_homolysis_ev": 4.223}
{"bond": "C-H", "radicals_formed": "O=C1CCC(Cl)[CH]C1c1ccccc1 + [H] (hydrogen atom)", "enthalpy_of_homolysis_ev": 4.250}
{"bond": "C-H", "radicals_formed": "O=C1CCC(Cl)C[C]1c1ccccc1 + [H] (hydrogen atom)", "enthalpy_of_homolysis_ev": 3.648}
{"bond": "C-H", "radicals_formed": "O=C1CCC(Cl)CC1c1[c]cccc1 + [H] (hydrogen atom)", "enthalpy_of_homolysis_ev": 4.869}
{"bond": "C-H", "radicals_formed": "O=C1CCC(Cl)CC1c1c[c]ccc1 + [H] (hydrogen atom)", "enthalpy_of_homolysis_ev": 4.885}
{"bond": "C-H", "radicals_formed": "O=C1CCC(Cl)CC1c1cc[c]cc1 + [H] (hydrogen atom)", "enthalpy_of_homolysis_ev": 4.895}

## CC(=O)CCC(=O)OC(C)CCC(C)=O

{"bond": "C-C", "radicals_formed": "[CH3] (methyl radical) + CC(=O)CCC(C)OC(=O)CC[C]=O", "enthalpy_of_homolysis_ev": 3.711}
{"bond": "C-C", "radicals_formed": "C[C]=O (acetyl radical) + [CH2]CC(=O)OC(C)CCC(C)=O", "enthalpy_of_homolysis_ev": 3.702}
{"bond": "C-C", "radicals_formed": "[CH2]C(C)=O + [CH2]C(=O)OC(C)CCC(C)=O", "enthalpy_of_homolysis_ev": 3.610}
{"bond": "C-C", "radicals_formed": "[CH2]CC(C)=O + CC(=O)CCC(C)O[C]=O", "enthalpy_of_homolysis_ev": 4.090}
{"bond": "C-O", "radicals_formed": "CC(=O)CC[C]=O + CC(=O)CCC(C)[O]", "enthalpy_of_homolysis_ev": 4.421}
{"bond": "C-O", "radicals_formed": "CC(=O)CCC([O])=O + C[CH]CCC(C)=O", "enthalpy_of_homolysis_ev": 4.061}
{"bond": "C-C", "radicals_formed": "CC(=O)CC[CH]OC(=O)CCC(C)=O + [CH3] (methyl radical)", "enthalpy_of_homolysis_ev": 3.972}
{"bond": "C-C", "radicals_formed": "C[CH]OC(=O)CCC(C)=O + [CH2]CC(C)=O", "enthalpy_of_homolysis_ev": 3.935}
{"bond": "C-C", "radicals_formed": "[CH2]C(C)OC(=O)CCC(C)=O + [CH2]C(C)=O", "enthalpy_of_homolysis_ev": 3.760}
{"bond": "C-C", "radicals_formed": "[CH2]CC(C)OC(=O)CCC(C)=O + C[C]=O (acetyl radical)", "enthalpy_of_homolysis_ev": 3.691}
{"bond": "C-C", "radicals_formed": "CC(=O)CCC(=O)OC(C)CC[C]=O + [CH3] (methyl radical)", "enthalpy_of_homolysis_ev": 3.732}
{"bond": "C-H", "radicals_formed": "[CH2]C(=O)CCC(=O)OC(C)CCC(C)=O + [H] (hydrogen atom)", "enthalpy_of_homolysis_ev": 4.192}
{"bond": "C-H", "radicals_formed": "CC(=O)[CH]CC(=O)OC(C)CCC(C)=O + [H] (hydrogen atom)", "enthalpy_of_homolysis_ev": 4.064}
{"bond": "C-H", "radicals_formed": "CC(=O)C[CH]C(=O)OC(C)CCC(C)=O + [H] (hydrogen atom)", "enthalpy_of_homolysis_ev": 4.176}
{"bond": "C-H", "radicals_formed": "C[C](CCC(C)=O)OC(=O)CCC(C)=O + [H] (hydrogen atom)", "enthalpy_of_homolysis_ev": 4.324}
{"bond": "C-H", "radicals_formed": "[CH2]C(CCC(C)=O)OC(=O)CCC(C)=O + [H] (hydrogen atom)", "enthalpy_of_homolysis_ev": 4.449}
{"bond": "C-H", "radicals_formed": "CC(=O)C[CH]C(C)OC(=O)CCC(C)=O + [H] (hydrogen atom)", "enthalpy_of_homolysis_ev": 4.301}
{"bond": "C-H", "radicals_formed": "CC(=O)[CH]CC(C)OC(=O)CCC(C)=O + [H] (hydrogen atom)", "enthalpy_of_homolysis_ev": 3.978}
{"bond": "C-H", "radicals_formed": "[CH2]C(=O)CCC(C)OC(=O)CCC(C)=O + [H] (hydrogen atom)", "enthalpy_of_homolysis_ev": 4.195}

## C#CCC(C=C)OCC=CCCl

{"bond": "C-C", "radicals_formed": "[C]#C + [CH2]C(C=C)OCC=CCCl", "enthalpy_of_homolysis_ev": 5.453}
{"bond": "C-C", "radicals_formed": "C#C[CH2] + C=C[CH]OCC=CCCl", "enthalpy_of_homolysis_ev": 2.646}
{"bond": "C-C", "radicals_formed": "C#CC[CH]OCC=CCCl + [CH]=C (vinyl radical)", "enthalpy_of_homolysis_ev": 4.246}
{"bond": "C-O", "radicals_formed": "C#CC[CH]C=C + [O]CC=CCCl", "enthalpy_of_homolysis_ev": 3.202}
{"bond": "C-O", "radicals_formed": "C#CCC([O])C=C + [CH2]C=CCCl", "enthalpy_of_homolysis_ev": 3.113}
{"bond": "C-C", "radicals_formed": "C#CCC(C=C)O[CH2] + [CH]=CCCl", "enthalpy_of_homolysis_ev": 4.263}
{"bond": "C-C", "radicals_formed": "[CH]=CCOC(C=C)CC#C + [CH2]Cl", "enthalpy_of_homolysis_ev": 4.305}
{"bond": "C-Cl", "radicals_formed": "C#CCC(C=C)OCC=C[CH2] + [Cl] (chlorine atom)", "enthalpy_of_homolysis_ev": 3.015}
{"bond": "C-H", "radicals_formed": "[C]#CCC(C=C)OCC=CCCl + [H] (hydrogen atom)", "enthalpy_of_homolysis_ev": 5.777}
{"bond": "C-H", "radicals_formed": "C#C[CH]C(C=C)OCC=CCCl + [H] (hydrogen atom)", "enthalpy_of_homolysis_ev": 3.936}
{"bond": "C-H", "radicals_formed": "C#CC[C](C=C)OCC=CCCl + [H] (hydrogen atom)", "enthalpy_of_homolysis_ev": 3.633}
{"bond": "C-H", "radicals_formed": "C#CCC([C]=C)OCC=CCCl + [H] (hydrogen atom)", "enthalpy_of_homolysis_ev": 4.747}
{"bond": "C-H", "radicals_formed": "[CH]=CC(CC#C)OCC=CCCl + [H] (hydrogen atom)", "enthalpy_of_homolysis_ev": 4.834}
{"bond": "C-H", "radicals_formed": "C#CCC(C=C)O[CH]C=CCCl + [H] (hydrogen atom)", "enthalpy_of_homolysis_ev": 3.502}
{"bond": "C-H", "radicals_formed": "C#CCC(C=C)OC[C]=CCCl + [H] (hydrogen atom)", "enthalpy_of_homolysis_ev": 4.742}
{"bond": "C-H", "radicals_formed": "C#CCC(C=C)OCC=[C]CCl + [H] (hydrogen atom)", "enthalpy_of_homolysis_ev": 4.730}
{"bond": "C-H", "radicals_formed": "C#CCC(C=C)OCC=C[CH]Cl + [H] (hydrogen atom)", "enthalpy_of_homolysis_ev": 3.677}

## CC(=O)NN1CCC(CO)C1

{"bond": "C-C", "radicals_formed": "[CH3] (methyl radical) + O=[C]NN1CCC(CO)C1", "enthalpy_of_homolysis_ev": 3.805}
{"bond": "C-N", "radicals_formed": "C[C]=O (acetyl radical) + [NH]N1CCC(CO)C1", "enthalpy_of_homolysis_ev": 3.324}
{"bond": "N-N", "radicals_formed": "CC([NH])=O + OCC1CC[N]C1", "enthalpy_of_homolysis_ev": 3.063}
{"bond": "C-C", "radicals_formed": "CC(=O)NN1C[CH]CC1 + [CH2]O", "enthalpy_of_homolysis_ev": 3.724}
{"bond": "C-O", "radicals_formed": "[CH2]C1CCN(NC(C)=O)C1 + [OH] (hydroxyl radical)", "enthalpy_of_homolysis_ev": 4.152}
{"bond": "C-H", "radicals_formed": "[CH2]C(=O)NN1CCC(CO)C1 + [H] (hydrogen atom)", "enthalpy_of_homolysis_ev": 4.302}
{"bond": "C-H", "radicals_formed": "CC(=O)NN1[CH]CC(CO)C1 + [H] (hydrogen atom)", "enthalpy_of_homolysis_ev": 4.058}
{"bond": "C-H", "radicals_formed": "CC(=O)NN1C[CH]C(CO)C1 + [H] (hydrogen atom)", "enthalpy_of_homolysis_ev": 4.260}
{"bond": "C-H", "radicals_formed": "CC(=O)NN1CC[C](CO)C1 + [H] (hydrogen atom)", "enthalpy_of_homolysis_ev": 4.278}
{"bond": "C-H", "radicals_formed": "CC(=O)NN1CCC([CH]O)C1 + [H] (hydrogen atom)", "enthalpy_of_homolysis_ev": 4.074}
{"bond": "O-H", "radicals_formed": "CC(=O)NN1CCC(C[O])C1 + [H] (hydrogen atom)", "enthalpy_of_homolysis_ev": 4.618}
{"bond": "C-H", "radicals_formed": "CC(=O)NN1[CH]C(CO)CC1 + [H] (hydrogen atom)", "enthalpy_of_homolysis_ev": 3.889}

## C=CCC(N)CCN

{"bond": "C-C", "radicals_formed": "[CH]=C (vinyl radical) + [CH2]C(N)CCN", "enthalpy_of_homolysis_ev": 4.375}
{"bond": "C-C", "radicals_formed": "[CH2]C=C (allyl radical) + N[CH]CCN", "enthalpy_of_homolysis_ev": 2.980}
{"bond": "C-N", "radicals_formed": "C=CC[CH]CCN + [NH2] (amino radical)", "enthalpy_of_homolysis_ev": 3.778}
{"bond": "C-C", "radicals_formed": "C=CC[CH]N + [CH2]CN", "enthalpy_of_homolysis_ev": 3.578}
{"bond": "C-C", "radicals_formed": "[CH2]C(N)CC=C + [CH2]N", "enthalpy_of_homolysis_ev": 3.609}
{"bond": "C-N", "radicals_formed": "[CH2]CC(N)CC=C + [NH2] (amino radical)", "enthalpy_of_homolysis_ev": 3.685}
{"bond": "C-H", "radicals_formed": "[CH]=CCC(N)CCN + [H] (hydrogen atom)", "enthalpy_of_homolysis_ev": 4.807}
{"bond": "C-H", "radicals_formed": "C=[C]CC(N)CCN + [H] (hydrogen atom)", "enthalpy_of_homolysis_ev": 4.671}
{"bond": "C-H", "radicals_formed": "C=C[CH]C(N)CCN + [H] (hydrogen atom)", "enthalpy_of_homolysis_ev": 3.718}
{"bond": "C-H", "radicals_formed": "C=CC[C](N)CCN + [H] (hydrogen atom)", "enthalpy_of_homolysis_ev": 3.900}
{"bond": "N-H", "radicals_formed": "C=CCC([NH])CCN + [H] (hydrogen atom)", "enthalpy_of_homolysis_ev": 4.328}
{"bond": "C-H", "radicals_formed": "C=CCC(N)[CH]CN + [H] (hydrogen atom)", "enthalpy_of_homolysis_ev": 4.358}
{"bond": "C-H", "radicals_formed": "C=CCC(N)C[CH]N + [H] (hydrogen atom)", "enthalpy_of_homolysis_ev": 3.890}
{"bond": "N-H", "radicals_formed": "C=CCC(N)CC[NH] + [H] (hydrogen atom)", "enthalpy_of_homolysis_ev": 4.333}